Tautomeric equilibria (calculated, gas phase, 298.15 K, from a machine-learned potential, ±0.4 kcal/mol):

{"tautomer_a": "C=CC(O)OCC=O", "tautomer_b": "C=CC(O)OC=CO", "delta_h_a_to_b_kcal_per_mol": 4.8, "delta_g_a_to_b_kcal_per_mol": 5.0}
{"tautomer_a": "CN(CS)C(O)=CCl", "tautomer_b": "CN(CS)C(=O)CCl", "delta_h_a_to_b_kcal_per_mol": -20.5, "delta_g_a_to_b_kcal_per_mol": -20.9}
{"tautomer_a": "C=C(O)C1=NNCC1", "tautomer_b": "CC(=O)C1CCN=N1", "delta_h_a_to_b_kcal_per_mol": -2.8, "delta_g_a_to_b_kcal_per_mol": -4.2}
{"tautomer_a": "C=C(O)C1CCN=N1", "tautomer_b": "CC(=O)C1CCN=N1", "delta_h_a_to_b_kcal_per_mol": -11.9, "delta_g_a_to_b_kcal_per_mol": -12.7}
{"tautomer_a": "CC(O)=C1CCN=N1", "tautomer_b": "CC(=O)C1CCN=N1", "delta_h_a_to_b_kcal_per_mol": -5.2, "delta_g_a_to_b_kcal_per_mol": -5.5}
{"tautomer_a": "CC(=O)C1=NNCC1", "tautomer_b": "CC(=O)C1CCN=N1", "delta_h_a_to_b_kcal_per_mol": 6.1, "delta_g_a_to_b_kcal_per_mol": 6.0}
{"tautomer_a": "C=CC(C)N=CCCO", "tautomer_b": "C=CC(C)NC=CCO", "delta_h_a_to_b_kcal_per_mol": 6.5, "delta_g_a_to_b_kcal_per_mol": 6.3}